# Proton affinities, calculated (gas phase, 298.15 K, ±0.5 kcal/mol)

## COC(=O)c1ccnc(N)n1

{"ion_formed": "COC(=O)c1ccnc(N)[nH+]1", "atom": "N", "proton_affinity_kcal_per_mol": 223.3}
{"ion_formed": "COC(=O)c1cc[nH+]c(N)n1", "atom": "N", "proton_affinity_kcal_per_mol": 217.6}
{"ion_formed": "COC(=[OH+])c1ccnc(N)n1", "atom": "O", "proton_affinity_kcal_per_mol": 209.1}
{"ion_formed": "COC(=O)c1ccnc([NH3+])n1", "atom": "N", "proton_affinity_kcal_per_mol": 202.5}

## COC(=O)c1ccnc(O)n1

{"ion_formed": "COC(=O)c1ccnc(O)[nH+]1", "atom": "N", "proton_affinity_kcal_per_mol": 218.3}
{"ion_formed": "COC(=O)c1cc[nH+]c(O)n1", "atom": "N", "proton_affinity_kcal_per_mol": 213.7}
{"ion_formed": "COC(=[OH+])c1ccnc(O)n1", "atom": "O", "proton_affinity_kcal_per_mol": 205.0}
{"ion_formed": "COC(=O)c1ccnc([OH2+])n1", "atom": "O", "proton_affinity_kcal_per_mol": 174.1}

## COC(=O)c1ccnc(S(C)(=O)=O)n1

{"ion_formed": "COC(=O)c1ccnc(S(C)(=O)=O)[nH+]1", "atom": "N", "proton_affinity_kcal_per_mol": 212.7}
{"ion_formed": "COC(=O)c1cc[nH+]c(S(C)(=O)=O)n1", "atom": "N", "proton_affinity_kcal_per_mol": 209.3}
{"ion_formed": "COC(=O)c1ccnc(S(C)(=O)=[OH+])n1", "atom": "O", "proton_affinity_kcal_per_mol": 200.3}
{"ion_formed": "COC(=[OH+])c1ccnc(S(C)(=O)=O)n1", "atom": "O", "proton_affinity_kcal_per_mol": 199.6}
{"ion_formed": "C[OH+]C(=O)c1ccnc(S(C)(=O)=O)n1", "atom": "O", "proton_affinity_kcal_per_mol": 184.5}